## Conformers, computed (gas phase, atoms numbered as in the SMILES, hydrogens last, ±0.4 kJ/mol)

### [SiH3]C=C=CCc1ccncc1

conformer  shape                                 relative energy (kJ/mol)
1          C3-C4-C5-C6 4°; C4-C5-C6-C7 -97°      0.00
2          C3-C4-C5-C6 116°; C4-C5-C6-C7 124°    1.29
3          C3-C4-C5-C6 -115°; C4-C5-C6-C7 -114°  1.57
4          C3-C4-C5-C6 -116°; C4-C5-C6-C7 -99°   3.13

### O=CC(=S)Cc1ccco1

conformer  shape                                                 relative energy (kJ/mol)
1          O1-C2-C3-S4 -172°; C2-C3-C5-C6 78°; C3-C5-C6-C7 -95°  0.00
2          O1-C2-C3-S4 -172°; C2-C3-C5-C6 77°; C3-C5-C6-C7 33°   3.68
3          O1-C2-C3-S4 -170°; C2-C3-C5-C6 94°; C3-C5-C6-C7 112°  3.69

### O[C@@H](Cc1cccnn1)n1ncnn1

conformer  shape                                                                                                      relative energy (kJ/mol)
1          H15-O1-C2-C3 -34°; O1-C2-C3-C4 60°; C2-C3-C4-C5 126°; O1-C2-N10-N11 -62°; hydrogen bond O1-H···N9 1.90 Å   0.00
2          H15-O1-C2-C3 -34°; O1-C2-C3-C4 59°; C2-C3-C4-C5 126°; O1-C2-N10-N11 119°; hydrogen bond O1-H···N9 1.89 Å   1.64
3          H15-O1-C2-C3 -34°; O1-C2-C3-C4 60°; C2-C3-C4-C5 123°; O1-C2-N10-N11 126°; hydrogen bond O1-H···N9 1.90 Å   1.66
4          H15-O1-C2-C3 58°; O1-C2-C3-C4 -68°; C2-C3-C4-C5 -155°; O1-C2-N10-N11 -73°; hydrogen bond O1-H···N9 1.97 Å  7.19
5          H15-O1-C2-C3 169°; O1-C2-C3-C4 -178°; C2-C3-C4-C5 -115°; O1-C2-N10-N11 -83°                                7.74